**Reaction thermochemistry (computed, gas phase, 298.15 K, machine-learned potential, ±0.6 kcal/mol)**

| reaction | reaction enthalpy (kcal/mol) |
| --- | --- |
| COCC(=O)N(C)COC + O -> CNCOC + COCC(=O)O | 5.4 |
| COCC(=O)N(C)COC + ClCl -> COCC(=O)N(C)C(Cl)OC + Cl | -32.1 |
| COCC(=O)N(C)COC + ClCl -> COCN(C)C(=O)COCCl + Cl | -31.6 |
| COCC(=O)N(C)COC + C -> COC + COCN(C)C(C)=O | 2.5 |
| COCC(=O)N(C)COC + C -> CCOC + COCN(C)C=O | 3.0 |
| C=CCCCOS(C)(=O)=O + ClCl -> C=CC(Cl)CCOS(C)(=O)=O + Cl | -29.7 |
| C=CCCCOS(C)(=O)=O + N -> C=CCCCN + CS(=O)(=O)O | 2.8 |
| C=CCCCOS(C)(=O)=O + Cl -> CS(=O)(=O)OCCCCCCl | -14.7 |
| C=CCCCOS(C)(=O)=O + C -> C=CC + CCCOS(C)(=O)=O | 2.8 |
| C=CCCCOS(C)(=O)=O + O -> CS(=O)(=O)OCCCCCO | -9.6 |
| C=CCCCOS(C)(=O)=O + O -> C=CCCCO + CS(=O)(=O)O | 5.2 |
| C=CCCCOS(C)(=O)=O + O -> CC(O)CCCOS(C)(=O)=O | -12.9 |
| C=CCCCOS(C)(=O)=O + Cl -> CC(Cl)CCCOS(C)(=O)=O | -18.3 |
| C=CCC1C=CCOO1 + O -> OCCCC1C=CCOO1 | -9.5 |
| C=CCC1C=CCOO1 + [H][H] -> CCCC1C=CCOO1 | -30.3 |
| C=CCC1C=CCOO1 + [H][H] -> C=CCC1CCCOO1 | -30.1 |
| C=CCC1C=CCOO1 + BrBr -> C=CCC1OOCC(Br)C1Br | -29.2 |
| C=CCC1C=CCOO1 + Br -> C=CCC1CC(Br)COO1 | -18.8 |
| C=CCC1C=CCOO1 + ClCl -> C=CCC1C=CC(Cl)OO1 + Cl | -31.5 |
| C=CCC1C=CCOO1 + O -> CC(O)CC1C=CCOO1 | -13.3 |
| C=CCC1C=CCOO1 + Cl -> C=CCC1OOCCC1Cl | -16.1 |
| C#CCC=COC + Br -> C#CCC(Br)COC | -14.4 |
| C#CCC=COC + O -> C#CCC(O)COC | -9.9 |
| C#CCC=COC + [H][H] -> C#CCCCOC | -27.1 |
| C#CCC=COC + O -> C#CCCC(O)OC | -16.7 |
| C#CCC=COC + Cl -> C#CCCC(Cl)OC | -17.8 |
| C#CCC=COC + BrBr -> C#CCC(Br)C(Br)OC | -29.2 |
| C#CCC=COC + C=CC=C -> C#CCC1CC=CCC1OC | -39.7 |
| C#CCC=COC + C -> C#CC + CC=COC | 1.2 |
| NC(=S)CCF + ClCl -> NC(=S)C(Cl)CF + Cl | -27.6 |
| NC(=S)CCF + C -> CCCF + NC=S | 7.9 |
| NC(=S)CCF + ClCl -> NC(=S)CC(F)Cl + Cl | -30.1 |
| O=C(NC[N+](=O)[O-])OCS + O -> NC[N+](=O)[O-] + O=C(O)OCS | 6.9 |
| O=C(NC[N+](=O)[O-])OCS + ClCl -> O=C(NC(Cl)[N+](=O)[O-])OCS + Cl | -22.9 |
| O=C(NC[N+](=O)[O-])OCS + ClCl -> O=C(NC[N+](=O)[O-])OC(S)Cl + Cl | -24.7 |
| O=C(NC[N+](=O)[O-])OCS + O -> O=C(O)NC[N+](=O)[O-] + OCS | 3.2 |
| O=C(NC[N+](=O)[O-])OCS + 3 [H][H] -> NCNC(=O)OCS + 2 O | -106.7 |
| O=C(CO[N+](=O)[O-])C[N+](=O)[O-] + 3 [H][H] -> NCC(=O)CO[N+](=O)[O-] + 2 O | -109.3 |
| O=C(CO[N+](=O)[O-])C[N+](=O)[O-] + ClCl -> O=C(C[N+](=O)[O-])C(Cl)O[N+](=O)[O-] + Cl | -25.3 |
| O=C(CO[N+](=O)[O-])C[N+](=O)[O-] + C -> CCO[N+](=O)[O-] + O=CC[N+](=O)[O-] | 4.6 |
| O=C(CO[N+](=O)[O-])C[N+](=O)[O-] + NO -> O=[N+]([O-])CC(CO[N+](=O)[O-])=NO + O | -13.5 |
| O=C(CO[N+](=O)[O-])C[N+](=O)[O-] + C#N -> N#CC(O)(CO[N+](=O)[O-])C[N+](=O)[O-] | -11.6 |
| O=C(CO[N+](=O)[O-])C[N+](=O)[O-] + CO -> COC(O)(CO[N+](=O)[O-])C[N+](=O)[O-] | -14.7 |
| O=C(CO[N+](=O)[O-])C[N+](=O)[O-] + ClCl -> O=C(CO[N+](=O)[O-])C(Cl)[N+](=O)[O-] + Cl | -21.6 |
| O=C(CO[N+](=O)[O-])C[N+](=O)[O-] + C -> CC(=O)CO[N+](=O)[O-] + C[N+](=O)[O-] | -2.6 |
| CC(=O)Nc1cccc(NC(=O)CN)c1 + O[N+](=O)[O-] -> CC(=O)Nc1cc(NC(=O)CN)ccc1[N+](=O)[O-] + O | -31.8 |
| CC(=O)Nc1cccc(NC(=O)CN)c1 + O -> CC(=O)Nc1cccc(N)c1 + NCC(=O)O | 4.5 |
| CC(=O)Nc1cccc(NC(=O)CN)c1 + ClCl -> CC(=O)Nc1cccc(NC(=O)CN)c1Cl + Cl | -28.9 |
| CC(=O)Nc1cccc(NC(=O)CN)c1 + C -> CC(=O)Nc1cccc(NC(C)=O)c1 + CN | 7.1 |
| CC(=O)Nc1cccc(NC(=O)CN)c1 + ClCl -> CC(=O)Nc1ccc(Cl)c(NC(=O)CN)c1 + Cl | -29.8 |
| CC(=O)Nc1cccc(NC(=O)CN)c1 + ClCl -> CC(=O)Nc1cccc(NC(=O)C(N)Cl)c1 + Cl | -30.1 |
| CC(=O)Nc1cccc(NC(=O)CN)c1 + O -> CC(=O)O + NCC(=O)Nc1cccc(N)c1 | 1.8 |
| CC(=O)Nc1cccc(NC(=O)CN)c1 + ClCl -> NCC(=O)Nc1cccc(NC(=O)CCl)c1 + Cl | -26.7 |